# Computed conformers of CC(C)(C)[C@@H]1CC[C@H]1C(N)=O (gas phase, atoms numbered as in the SMILES, hydrogens last, ±0.4 kJ/mol)

| conformer | shape | relative energy (kJ/mol) |
| --- | --- | --- |
| 1 | C1-C2-C5-C6 -68°; C7-C8-C9-N10 -123°; C8-C9-N10-H27 7° | 0.0 |
| 2 | C1-C2-C5-C6 -64°; C7-C8-C9-N10 -128°; C8-C9-N10-H27 178° | 0.1 |
| 3 | C1-C2-C5-C6 171°; C7-C8-C9-N10 -170°; C8-C9-N10-H27 -169° | 5.6 |
| 4 | C1-C2-C5-C6 -56°; C7-C8-C9-N10 14°; C8-C9-N10-H27 -15° | 5.8 |
| 5 | C1-C2-C5-C6 -69°; C7-C8-C9-N10 21°; C8-C9-N10-H27 1° | 13.1 |